Computed enthalpies of isomers (gas phase, 298.15 K)

C6H13N4P (±0.02 eV):

isomer: ΔH relative to the lowest isomer listed (eV)
CP(C)CCc1nc(N)n[nH]1: 0.000
CC(C)c1nnn(P(C)C)n1: 0.902
Cc1[nH]nnc1[C@@H](N)P(C)C: 1.057
CC[P@@](C)NCc1c[nH]nn1: 1.102
C[C@@H](CP(C)C)c1nn[nH]n1: 1.260

C10H11FO (±0.01 eV):

O/C(=C\F)CCc1ccccc1: 0.000
O/C(=C/F)CCc1ccccc1: 0.155